Computed deprotonation enthalpies of C=CC(N)C(=O)NCO (gas phase, 298.15 K, ±0.5 kcal/mol)

ion formed: atom, deprotonation enthalpy (kcal/mol)
- C=CC(N)C(=O)[N-]CO: N, 348.9
- C=C[C-](N)C(=O)NCO: C, 351.4
- C=CC(N)C(=O)NC[O-]: O, 363.2
- C=CC([NH-])C(=O)NCO: N, 373.2